Enthalpies of homolysis, calculated (isolated molecules, 298.15 K, ±1.9 kJ/mol)

**CC(CCl)C(C)(C)C**

bond	radicals formed	enthalpy of homolysis (kJ/mol)
C-H	[CH2]C(CCl)C(C)(C)C + hydrogen atom ([H])	424
C-H	[CH2]C(C)(C)C(C)CCl + hydrogen atom ([H])	424
C-H	CC([CH]Cl)C(C)(C)C + hydrogen atom ([H])	406
C-H	C[C](CCl)C(C)(C)C + hydrogen atom ([H])	393
C-C	methyl radical ([CH3]) + CC(C)(C)[CH]CCl	359
C-C	C[CH]C(C)(C)C + [CH2]Cl	358
C-C	C[C](C)C(C)CCl + methyl radical ([CH3])	356
C-Cl	[CH2]C(C)C(C)(C)C + chlorine atom ([Cl])	353
C-C	C[CH]CCl + tert-butyl radical (C[C](C)C)	340

**CC(CCl)C(F)(F)F**

bond	radicals formed	enthalpy of homolysis (kJ/mol)
C-F	CC(CCl)[C](F)F + fluorine atom ([F])	533
C-H	[CH2]C(CCl)C(F)(F)F + hydrogen atom ([H])	431
C-H	C[C](CCl)C(F)(F)F + hydrogen atom ([H])	413
C-H	CC([CH]Cl)C(F)(F)F + hydrogen atom ([H])	412
C-C	C[CH]CCl + F[C](F)F	406
C-C	methyl radical ([CH3]) + FC(F)(F)[CH]CCl	387
C-C	C[CH]C(F)(F)F + [CH2]Cl	368
C-Cl	[CH2]C(C)C(F)(F)F + chlorine atom ([Cl])	352

**CC(CCl)S(C)(=O)=O**

bond	radicals formed	enthalpy of homolysis (kJ/mol)
C-H	[CH2]S(=O)(=O)C(C)CCl + hydrogen atom ([H])	437
C-H	[CH2]C(CCl)S(C)(=O)=O + hydrogen atom ([H])	422
C-H	CC([CH]Cl)S(C)(=O)=O + hydrogen atom ([H])	401
C-H	C[C](CCl)S(C)(=O)=O + hydrogen atom ([H])	400
C-C	methyl radical ([CH3]) + CS(=O)(=O)[CH]CCl	378
C-C	C[CH]S(C)(=O)=O + [CH2]Cl	365
C-Cl	[CH2]C(C)S(C)(=O)=O + chlorine atom ([Cl])	345
C-S	CC(CCl)[S](=O)=O + methyl radical ([CH3])	299
C-S	C[CH]CCl + C[S](=O)=O	286

**CC(CF)C(F)(F)F**

bond	radicals formed	enthalpy of homolysis (kJ/mol)
C-F	CC(CF)[C](F)F + fluorine atom ([F])	533
C-F	[CH2]C(C)C(F)(F)F + fluorine atom ([F])	469
C-H	[CH2]C(CF)C(F)(F)F + hydrogen atom ([H])	431
C-H	C[C](CF)C(F)(F)F + hydrogen atom ([H])	420
C-H	CC([CH]F)C(F)(F)F + hydrogen atom ([H])	420
C-C	C[CH]CF + F[C](F)F	414
C-C	methyl radical ([CH3]) + FC[CH]C(F)(F)F	390
C-C	C[CH]C(F)(F)F + [CH2]F	381

**CC(CF)C(N)=O**

bond	radicals formed	enthalpy of homolysis (kJ/mol)
C-F	[CH2]C(C)C(N)=O + fluorine atom ([F])	477
N-H	CC(CF)C([NH])=O + hydrogen atom ([H])	472
C-H	[CH2]C(CF)C(N)=O + hydrogen atom ([H])	427
C-N	CC([C]=O)CF + amino radical ([NH2])	418
C-H	CC([CH]F)C(N)=O + hydrogen atom ([H])	417
C-H	C[C](CF)C(N)=O + hydrogen atom ([H])	392
C-C	C[CH]CF + N[C]=O	362
C-C	methyl radical ([CH3]) + NC(=O)[CH]CF	359
C-C	C[CH]C(N)=O + [CH2]F	357

**CC(CF)C1CC1**

bond	radicals formed	enthalpy of homolysis (kJ/mol)
C-F	[CH2]C(C)C1CC1 + fluorine atom ([F])	475
C-H	CC(CF)C1[CH]C1 + hydrogen atom ([H])	456
C-H	CC(CF)[C]1CC1 + hydrogen atom ([H])	446
C-H	[CH2]C(CF)C1CC1 + hydrogen atom ([H])	427
C-H	CC([CH]F)C1CC1 + hydrogen atom ([H])	420
C-C	C[CH]CF + [CH]1CC1	411
C-H	C[C](CF)C1CC1 + hydrogen atom ([H])	401
C-C	C[CH]C1CC1 + [CH2]F	374
C-C	methyl radical ([CH3]) + FC[CH]C1CC1	365